**Acidities (calculated, gas phase, 298.15 K, from a machine-learned potential, ±3 kJ/mol)**

N#CC(=Nc1cnnc(C(N)(O)c2ncccn2)n1)c1nnsn1:

{"ion_formed": "N#CC(=Nc1cnnc(C(N)([O-])c2ncccn2)n1)c1nnsn1", "atom": "O", "deprotonation_enthalpy_kj_per_mol": 1444.5}
{"ion_formed": "N#CC(=Nc1cnnc(C([NH-])(O)c2ncccn2)n1)c1nnsn1", "atom": "N", "deprotonation_enthalpy_kj_per_mol": 1482.0}

N#CC(=O)C1CNC2CCCC2(C(F)F)C1:

{"ion_formed": "N#CC(=O)[C-]1CNC2CCCC2(C(F)F)C1", "atom": "C", "deprotonation_enthalpy_kj_per_mol": 1410.1}
{"ion_formed": "N#CC(=O)C1C[N-]C2CCCC2(C(F)F)C1", "atom": "N", "deprotonation_enthalpy_kj_per_mol": 1519.5}

N#CC(C#N)c1ccccc1CC(O)NO:

{"ion_formed": "N#C[C-](C#N)c1ccccc1CC(O)NO", "atom": "C", "deprotonation_enthalpy_kj_per_mol": 1332.0}
{"ion_formed": "N#CC(C#N)c1ccccc1CC([O-])NO", "atom": "O", "deprotonation_enthalpy_kj_per_mol": 1444.8}
{"ion_formed": "N#CC(C#N)c1ccccc1CC(O)N[O-]", "atom": "O", "deprotonation_enthalpy_kj_per_mol": 1462.2}

N#CC(C=NO)=C(OC(=O)c1ccccc1)c1nnn[nH]1:

{"ion_formed": "N#CC(C=NO)=C(OC(=O)c1ccccc1)c1nnn[n-]1", "atom": "N", "deprotonation_enthalpy_kj_per_mol": 1303.3}
{"ion_formed": "N#CC(C=N[O-])=C(OC(=O)c1ccccc1)c1nnn[nH]1", "atom": "O", "deprotonation_enthalpy_kj_per_mol": 1335.2}